# Conformers, computed (gas phase, atoms numbered as in the SMILES, hydrogens last, machine-learned potential, ±0.4 kJ/mol)

## C#CC/N=C\CCl

conformer: shape | ΔE (kJ/mol)
- 1: C2-C3-N4-C5 64°; N4-C5-C6-Cl7 147° | 0.0
- 2: C2-C3-N4-C5 -68°; N4-C5-C6-Cl7 131° | 3.5
- 3: C2-C3-N4-C5 -175°; N4-C5-C6-Cl7 106° | 9.0

## C#CC/N=C/CN

- 1: C2-C3-N4-C5 117°; N4-C5-C6-N7 0°; C5-C6-N7-H14 56° | 0.0
- 2: C2-C3-N4-C5 119°; N4-C5-C6-N7 126°; C5-C6-N7-H14 170° | 3.9
- 3: C2-C3-N4-C5 115°; N4-C5-C6-N7 -128°; C5-C6-N7-H14 74° | 4.1
- 4: C2-C3-N4-C5 -179°; N4-C5-C6-N7 -1°; C5-C6-N7-H14 -58° | 8.2
- 5: C2-C3-N4-C5 -115°; N4-C5-C6-N7 147°; C5-C6-N7-H14 75° | 10.5

## C#CC/N=C\CN

- 1: C2-C3-N4-C5 -66°; N4-C5-C6-N7 -155°; C5-C6-N7-H14 -171° | 0.0
- 2: C2-C3-N4-C5 69°; N4-C5-C6-N7 -106°; C5-C6-N7-H14 60° | 0.2
- 3: C2-C3-N4-C5 65°; N4-C5-C6-N7 151°; C5-C6-N7-H14 61° | 1.1